**Proton affinities of COC#CC1CCCN1 (computed, gas phase, 298.15 K, ±0.02 eV)**

{"ion_formed": "COC#CC1CCC[NH2+]1", "atom": "N", "proton_affinity_ev": 10.021}
{"ion_formed": "C[OH+]C#CC1CCCN1", "atom": "O", "proton_affinity_ev": 7.445}